Distorted molecules, computed positions (Å), relaxed positions (Å), forces (eV/Å, ±0.009) and work on the way back, half of force times distance (eV). Atoms in the order of the SMILES, hydrogens last

CC(=O)[C@H]1CCC=C[C@H]1[S@@](C)=O

C1: at (-0.355, -2.335, -1.734); relaxed (-0.352, -2.355, -1.739); force (0.464, -0.452, 0.102); work (0.005)
C2: at (-1.295, -1.476, -0.950); relaxed (-1.296, -1.495, -0.945); force (-0.604, -0.411, 0.272); work (0.005)
O3: at (-2.474, -1.373, -1.255); relaxed (-2.452, -1.337, -1.273); force (0.669, 0.171, 0.149); work (0.009)
C4: at (-0.784, -0.805, 0.321); relaxed (-0.779, -0.786, 0.306); force (2.162, 1.306, -1.569); work (0.030)
C5: at (0.575, -1.315, 0.892); relaxed (0.527, -1.325, 0.889); force (-1.539, 0.171, -0.360); work (0.037)
C6: at (0.857, -0.645, 2.215); relaxed (0.836, -0.641, 2.216); force (-0.047, 0.721, 0.356); work (0.002)
C7: at (0.641, 0.863, 2.161); relaxed (0.593, 0.837, 2.172); force (-1.700, -0.846, -1.752); work (0.042)
C8: at (-0.122, 1.455, 1.187); relaxed (-0.090, 1.453, 1.204); force (1.763, -0.047, 2.124); work (0.046)
C9: at (-0.668, 0.751, 0.044); relaxed (-0.682, 0.729, 0.042); force (0.084, -1.593, -0.450); work (0.017)
S10: at (0.278, 1.057, -1.523); relaxed (0.238, 1.017, -1.533); force (-0.172, -1.666, 0.041); work (0.037)
C11: at (0.205, 2.797, -1.502); relaxed (0.193, 2.811, -1.514); force (0.493, 0.879, -1.281); work (0.011)
O12: at (1.685, 0.616, -1.308); relaxed (1.658, 0.628, -1.335); force (-0.211, 0.417, -0.040); work (0.006)
H13: at (-0.070, -3.216, -1.131); relaxed (-0.064, -3.227, -1.149); force (-0.174, 0.375, -0.147); work (-0.001)
H14: at (0.581, -1.822, -1.965); relaxed (0.564, -1.807, -1.966); force (-0.099, 0.074, 0.000); work (0.001)
H15: at (-0.836, -2.684, -2.636); relaxed (-0.842, -2.676, -2.652); force (-0.093, 0.023, -0.180); work (0.002)
H16: at (-1.550, -0.891, 1.026); relaxed (-1.575, -0.900, 1.047); force (-1.186, -0.228, 1.242); work (0.029)
H17: at (1.365, -1.141, 0.178); relaxed (1.343, -1.141, 0.191); force (0.200, 0.175, -0.104); work (-0.003)
H18: at (0.461, -2.373, 1.022); relaxed (0.449, -2.401, 1.044); force (0.182, -0.699, 0.210); work (0.011)
H19: at (0.257, -1.077, 3.044); relaxed (0.222, -1.067, 3.015); force (0.120, 0.243, -0.468); work (0.006)
H20: at (1.885, -0.833, 2.484); relaxed (1.873, -0.830, 2.499); force (0.432, -0.059, 0.181); work (-0.001)
H21: at (0.967, 1.431, 2.990); relaxed (0.970, 1.427, 2.998); force (0.398, 0.596, 0.615); work (0.002)
H22: at (-0.247, 2.524, 1.262); relaxed (-0.241, 2.522, 1.258); force (-0.167, 0.145, -0.072); work (-0.001)
H23: at (-1.653, 1.071, -0.217); relaxed (-1.680, 1.104, -0.199); force (-0.817, 0.465, -0.218); work (0.017)
H24: at (-0.823, 3.137, -1.457); relaxed (-0.837, 3.155, -1.448); force (-0.200, -0.018, -0.060); work (0.001)
H25: at (0.676, 3.122, -2.464); relaxed (0.636, 3.134, -2.452); force (-0.418, -0.137, 0.872); work (0.013)
H26: at (0.766, 3.159, -0.671); relaxed (0.791, 3.169, -0.678); force (0.461, 0.393, 0.537); work (0.006)

Sum of the work: 0.328 eV. Energy above the relaxed shape: 0.326 eV

S=C(Cc1ccccc1)OCBr

S1: at (2.326, -0.482, 1.937); relaxed (2.338, -0.485, 1.933); force (0.482, 0.290, 0.242); work (0.002)
C2: at (1.004, -1.122, 1.278); relaxed (1.002, -1.118, 1.264); force (0.271, -0.134, -0.012); work (0.000)
C3: at (0.848, -1.468, -0.172); relaxed (0.840, -1.453, -0.193); force (1.051, 2.011, -0.924); work (0.021)
C4: at (0.224, -0.230, -0.915); relaxed (0.230, -0.273, -0.915); force (0.596, -2.437, 1.244); work (0.054)
C5: at (1.069, 0.635, -1.542); relaxed (1.054, 0.657, -1.544); force (-0.596, 2.624, -1.317); work (0.035)
C6: at (0.521, 1.789, -2.202); relaxed (0.507, 1.767, -2.179); force (-1.346, -2.326, 1.303); work (0.050)
C7: at (-0.886, 1.953, -2.225); relaxed (-0.870, 1.959, -2.182); force (2.310, -0.588, 0.540); work (0.028)
C8: at (-1.678, 1.042, -1.567); relaxed (-1.698, 1.037, -1.549); force (-1.823, -0.356, 0.344); work (0.022)
C9: at (-1.142, -0.058, -0.913); relaxed (-1.150, -0.074, -0.918); force (-1.417, -0.769, 0.590); work (0.010)
O10: at (-0.123, -1.405, 1.946); relaxed (-0.155, -1.382, 1.909); force (-1.249, -0.627, -1.020); work (0.032)
C11: at (-0.330, -1.034, 3.255); relaxed (-0.282, -1.000, 3.251); force (3.111, 1.170, 0.503); work (0.094)
Br12: at (-0.827, 0.839, 3.384); relaxed (-0.828, 0.855, 3.399); force (-0.202, 0.013, 0.001); work (0.000)
H13: at (1.840, -1.661, -0.650); relaxed (1.818, -1.682, -0.606); force (-0.812, 0.059, 0.677); work (0.023)
H14: at (0.222, -2.305, -0.276); relaxed (0.194, -2.326, -0.281); force (-0.866, -1.120, -0.161); work (0.024)
H15: at (2.130, 0.505, -1.516); relaxed (2.126, 0.513, -1.532); force (0.432, -0.146, 0.043); work (-0.002)
H16: at (1.150, 2.488, -2.654); relaxed (1.155, 2.479, -2.668); force (0.862, 0.918, -0.667); work (0.003)
H17: at (-1.283, 2.803, -2.690); relaxed (-1.297, 2.821, -2.674); force (-0.640, 0.968, -0.606); work (0.008)
H18: at (-2.779, 1.179, -1.538); relaxed (-2.768, 1.182, -1.546); force (0.882, -0.050, -0.125); work (0.005)
H19: at (-1.820, -0.812, -0.384); relaxed (-1.793, -0.786, -0.420); force (1.085, 1.245, -0.810); work (0.045)
H20: at (-1.084, -1.615, 3.693); relaxed (-1.081, -1.597, 3.668); force (-0.956, -0.710, 0.293); work (-0.011)
H21: at (0.669, -1.085, 3.773); relaxed (0.657, -1.094, 3.783); force (-1.175, -0.034, -0.141); work (0.006)

Sum of the work: 0.450 eV. Energy above the relaxed shape: 0.455 eV

C#C/C=C/[C@H](OC=C)OC(C)=O

C1: at (0.313, -0.072, 5.075); relaxed (0.324, -0.065, 5.078); force (-0.290, -0.166, -1.175); work (-0.004)
C2: at (0.020, -0.187, 3.928); relaxed (0.013, -0.105, 3.912); force (-1.224, 0.473, -3.045); work (0.048)
C3: at (-0.457, -0.181, 2.532); relaxed (-0.379, -0.172, 2.544); force (6.551, 3.918, 2.672); work (0.289)
C4: at (0.227, 0.452, 1.566); relaxed (0.249, 0.507, 1.580); force (-0.867, 0.493, 0.431); work (0.007)
C5: at (-0.216, 0.430, 0.137); relaxed (-0.155, 0.463, 0.145); force (3.008, 3.389, -0.086); work (0.147)
O6: at (-1.132, -0.461, -0.049); relaxed (-1.112, -0.526, -0.050); force (-2.978, -2.914, -0.436); work (0.065)
C7: at (-1.882, -0.387, -1.189); relaxed (-1.857, -0.420, -1.198); force (-0.334, 0.723, -0.860); work (-0.012)
C8: at (-2.645, -1.409, -1.570); relaxed (-2.604, -1.433, -1.618); force (-0.025, 2.352, -1.959); work (0.018)
O9: at (0.959, 0.149, -0.639); relaxed (1.032, 0.156, -0.603); force (1.530, -0.576, -0.411); work (0.046)
C10: at (1.170, 0.806, -1.875); relaxed (1.177, 0.757, -1.809); force (5.400, -6.011, 4.416); work (0.312)
C11: at (2.532, 0.258, -2.475); relaxed (2.421, 0.270, -2.486); force (-3.405, 1.603, -2.072); work (0.210)
O12: at (0.380, 1.507, -2.246); relaxed (0.403, 1.560, -2.258); force (-4.832, 5.478, -3.930); work (0.113)
H13: at (0.593, -0.034, 6.032); relaxed (0.605, -0.025, 6.101); force (0.856, 0.139, 2.942); work (0.107)
H14: at (-1.135, -0.804, 2.332); relaxed (-1.218, -0.805, 2.294); force (-5.498, -4.627, -1.671); work (0.262)
H15: at (0.985, 1.168, 1.837); relaxed (1.092, 1.144, 1.806); force (0.341, -0.120, -0.148); work (0.022)
H16: at (-0.514, 1.434, -0.215); relaxed (-0.523, 1.430, -0.205); force (-0.223, -0.108, 0.391); work (0.003)
H17: at (-1.823, 0.576, -1.759); relaxed (-1.790, 0.531, -1.708); force (0.001, -0.961, 0.713); work (0.040)
H18: at (-3.219, -1.317, -2.505); relaxed (-3.205, -1.310, -2.504); force (0.312, -0.001, 0.705); work (0.003)
H19: at (-2.637, -2.300, -1.076); relaxed (-2.628, -2.373, -1.088); force (-0.068, -2.194, 1.315); work (0.072)
H20: at (3.319, 0.384, -1.784); relaxed (3.271, 0.362, -1.814); force (0.810, 0.050, 0.574); work (-0.029)
H21: at (2.633, 0.863, -3.461); relaxed (2.586, 0.840, -3.393); force (0.285, -1.304, 1.700); work (0.066)
H22: at (2.263, -0.794, -2.662); relaxed (2.301, -0.784, -2.725); force (0.648, 0.363, -0.068); work (0.016)

Sum of the work: 1.803 eV. Energy above the relaxed shape: 1.723 eV